Enthalpies of isomers, calculated (isolated molecules, 298.15 K, machine-learned potential, ±0.3 kcal/mol)

C7H7F3OS:

isomer	enthalpy above the lowest of these (kcal/mol)
FC(F)(F)O[C@@H]1C=C[C@@H](S)C=C1	0.0
FC(F)(F)O[C@@H]1C=C[C@H](S)C=C1	0.1

C7H10O2:

isomer	enthalpy above the lowest of these (kcal/mol)
C=C(C)[C@H]1CCOC1=O	0.0
O=CCCC(=O)C1CC1	18.3
COC/C=C/C=C/C=O	36.5
C#CC[C@H](C=O)CCO	45.5
O=CCO/C=C/C1CC1	48.3
CC#C[C@H]1O[C@H]1CCO	62.1

C9H10ClN:

isomer	enthalpy above the lowest of these (kcal/mol)
C/N=C/Cc1ccc(Cl)cc1	0.0
C/N=C\Cc1ccc(Cl)cc1	4.3

C13H18FN5O2S:

isomer	enthalpy above the lowest of these (kcal/mol)
NNc1ccc(N)c(NC(=O)[C@]23CCCS[C@H]2O[C@@H](F)N3)c1	0.0
NNc1ccc(N)c(NC(=O)[C@]23CCCS[C@H]2O[C@H](F)N3)c1	0.2
NNc1ccc(N)c(NC(=O)[C@]23CCCS[C@@H]2O[C@H](F)N3)c1	4.1
NNc1ccc(N)c(NC(=O)[C@]23CCCS[C@@H]2O[C@@H](F)N3)c1	4.5